## Calculated conformers (isolated molecules, atoms numbered as in the SMILES, hydrogens last, machine-learned potential, ±0.004 eV)

### Sc1ccc2cc(C3CC3)oc2c1

conformer: shape | energy above the lowest (eV)
1: H14-S1-C2-C3 -160°; C6-C7-C8-C9 145° | 0.000
2: H14-S1-C2-C3 -166°; C6-C7-C8-C9 18° | 0.033
3: H14-S1-C2-C3 16°; C6-C7-C8-C9 -87° | 0.033
4: H14-S1-C2-C3 -43°; C6-C7-C8-C9 34° | 0.065
5: H14-S1-C2-C3 153°; C6-C7-C8-C9 35° | 0.067

### C=C[C@@H](C#N)CCO

1: C1-C2-C3-C4 -4°; C2-C3-C6-C7 174°; C3-C6-C7-O8 -61°; C6-C7-O8-H17 173° | 0.000
2: C1-C2-C3-C4 124°; C2-C3-C6-C7 178°; C3-C6-C7-O8 -60°; C6-C7-O8-H17 173° | 0.031
3: C1-C2-C3-C4 -5°; C2-C3-C6-C7 170°; C3-C6-C7-O8 -62°; C6-C7-O8-H17 -74° | 0.044
4: C1-C2-C3-C4 126°; C2-C3-C6-C7 64°; C3-C6-C7-O8 60°; C6-C7-O8-H17 -179° | 0.047
5: C1-C2-C3-C4 -10°; C2-C3-C6-C7 56°; C3-C6-C7-O8 54°; C6-C7-O8-H17 177° | 0.048